**Enthalpies of homolysis of C=COC(C=C)C=COC, calculated (isolated molecules, 298.15 K, from a machine-learned potential, ±0.5 kcal/mol)**

bond,radicals formed,enthalpy of homolysis (kcal/mol)
C-O,[CH]=C + C=CC([O])C=COC,100.0
C-O,C=C[O] + C=C[CH]C=COC,40.7
C-C,C=CO[CH]C=COC + [CH]=C,84.5
C-C,C=C[CH]OC=C + [CH]=COC,84.5
C-O,[CH]=CC(C=C)OC=C + C[O],100.7
C-O,C=COC(C=C)C=C[O] + [CH3],61.1
C-H,[CH]=COC(C=C)C=COC + [H],113.7
C-H,C=[C]OC(C=C)C=COC + [H],109.0
C-H,C=CO[C](C=C)C=COC + [H],74.3
C-H,C=[C]C(C=COC)OC=C + [H],108.9
C-H,[CH]=CC(C=COC)OC=C + [H],111.4
C-H,C=COC([C]=COC)C=C + [H],111.5
C-H,C=COC(C=C)C=[C]OC + [H],108.9
C-H,[CH2]OC=CC(C=C)OC=C + [H],98.5